## Conformers, calculated (isolated molecules, atoms numbered as in the SMILES, hydrogens last, ±0.4 kJ/mol)

### N#CC(=O)CB(O)O

conformer: shape, ΔE (kJ/mol)
- 1: C2-C3-C5-B6 -173°; C3-C5-B6-O7 176°; C5-B6-O7-H11 180°; C5-B6-O8-H12 0°; hydrogen bond O8-H···O4 1.97 Å, 0.0
- 2: C2-C3-C5-B6 162°; C3-C5-B6-O7 -167°; C5-B6-O7-H11 -179°; C5-B6-O8-H12 -2°; hydrogen bond O8-H···O4 1.98 Å, 0.1
- 3: C2-C3-C5-B6 134°; C3-C5-B6-O7 29°; C5-B6-O7-H11 -2°; C5-B6-O8-H12 3°; hydrogen bond O7-H···O4 2.04 Å, 13.5
- 4: C2-C3-C5-B6 75°; C3-C5-B6-O7 0°; C5-B6-O7-H11 -179°; C5-B6-O8-H12 -179°, 17.8

### O=C(OCCOC1Cc2ccccc2C1)[C@@H]1CC[C@@H]2CCC[C@@H]21

- 1: O1-C2-O3-C4 3°; C2-O3-C4-C5 165°; O3-C4-C5-O6 -85°; C4-C5-O6-C7 58°; C5-O6-C7-C8 65°, 0.0
- 2: O1-C2-O3-C4 6°; C2-O3-C4-C5 70°; O3-C4-C5-O6 47°; C4-C5-O6-C7 71°; C5-O6-C7-C8 -97°, 4.2
- 3: O1-C2-O3-C4 -4°; C2-O3-C4-C5 -98°; O3-C4-C5-O6 62°; C4-C5-O6-C7 78°; C5-O6-C7-C8 75°, 5.3
- 4: O1-C2-O3-C4 -8°; C2-O3-C4-C5 -150°; O3-C4-C5-O6 66°; C4-C5-O6-C7 -166°; C5-O6-C7-C8 -74°, 6.4
- 5: O1-C2-O3-C4 -3°; C2-O3-C4-C5 -117°; O3-C4-C5-O6 70°; C4-C5-O6-C7 -180°; C5-O6-C7-C8 -172°, 8.4

### COC(=O)N1C[C@@H]1S(C)(=O)=O

- 1: C1-O2-C3-O4 -2°; O2-C3-N5-C6 -48°; C6-C7-S8-C9 -151°, 0.0
- 2: C1-O2-C3-O4 -2°; O2-C3-N5-C6 63°; C6-C7-S8-C9 -132°, 4.0
- 3: C1-O2-C3-O4 6°; O2-C3-N5-C6 140°; C6-C7-S8-C9 -157°, 5.2
- 4: C1-O2-C3-O4 -2°; O2-C3-N5-C6 72°; C6-C7-S8-C9 96°, 19.6
- 5: C1-O2-C3-O4 -2°; O2-C3-N5-C6 -46°; C6-C7-S8-C9 80°, 22.4

### C=C(/C=C/c1ccc(Cl)cc1)OC

- 1: C1-C2-C3-C4 179°; C3-C4-C5-C6 -2°; C1-C2-O12-C13 0°, 0.0
- 2: C1-C2-C3-C4 -29°; C3-C4-C5-C6 -9°; C1-C2-O12-C13 0°, 11.0
- 3: C1-C2-C3-C4 175°; C3-C4-C5-C6 176°; C1-C2-O12-C13 94°, 19.4

### C=C(/C=C\c1ccc(Cl)cc1)OC

- 1: C1-C2-C3-C4 -167°; C3-C4-C5-C6 -139°; C1-C2-O12-C13 3°, 0.0
- 2: C1-C2-C3-C4 44°; C3-C4-C5-C6 42°; C1-C2-O12-C13 0°, 2.4
- 3: C1-C2-C3-C4 41°; C3-C4-C5-C6 43°; C1-C2-O12-C13 1°, 2.4
- 4: C1-C2-C3-C4 44°; C3-C4-C5-C6 46°; C1-C2-O12-C13 1°, 2.5

### O=C(Nc1conn1)[C@@H]1CO[C@H]2CCC[C@@H]21

- 1: O1-C2-N3-C4 2°; C2-N3-C4-C5 -2°; O1-C2-C9-C10 32°, 0.0
- 2: O1-C2-N3-C4 -2°; C2-N3-C4-C5 3°; O1-C2-C9-C10 -161°, 6.6
- 3: O1-C2-N3-C4 179°; C2-N3-C4-C5 -20°; O1-C2-C9-C10 22°, 21.1